Computed isomers (isolated molecules, 298.15 K):

**C13H14O2 (±0.2 kcal/mol)**

{"isomer": "C=C(C)/C=C/C(=O)OCc1ccccc1", "delta_h_relative_to_the_lowest_isomer_listed_kcal_per_mol": 0.0}
{"isomer": "C=C(C)/C=C\\C(=O)OCc1ccccc1", "delta_h_relative_to_the_lowest_isomer_listed_kcal_per_mol": 6.0}

**C11H25NOSSi (±0.2 kcal/mol)**

{"isomer": "CN[C@]1([Si](C)(C)C)CSCC[C@]1(C)CO", "delta_h_relative_to_the_lowest_isomer_listed_kcal_per_mol": 0.0}
{"isomer": "CN[C@]1([Si](C)(C)C)CSCC[C@@]1(C)CO", "delta_h_relative_to_the_lowest_isomer_listed_kcal_per_mol": 0.8}

**C16H32N2O (±0.8 kcal/mol)**

{"isomer": "CC[C@H]1NCC[C@@H]2CCCN(CC)[C@H]2[C@H](C(C)C)O1", "delta_h_relative_to_the_lowest_isomer_listed_kcal_per_mol": 0.0}
{"isomer": "CC[C@H](N)[C@]12CCC[C@@H]1C[C@H](N(C)C)[C@H](O)CCC2", "delta_h_relative_to_the_lowest_isomer_listed_kcal_per_mol": 1.7}

**C13H25N4OP (±0.8 kcal/mol)**

{"isomer": "C[C@H]1N[C@H]2CCCN[C@]2([C@H](C#N)NP(C)C)C[C@@H]1O", "delta_h_relative_to_the_lowest_isomer_listed_kcal_per_mol": 0.0}
{"isomer": "CCO[C@H](NN)[P@](C)C[C@H](C)c1cccc(CN)n1", "delta_h_relative_to_the_lowest_isomer_listed_kcal_per_mol": 28.4}